## Electron affinities of radicals, calculated (isolated molecules, 298.15 K, ±2 kJ/mol)

radical                            anion                               electron affinity (kJ/mol)
O=C([CH]Cc1ccccc1)NCCl             O=C([CH-]Cc1ccccc1)NCCl             205
O=C(O)[CH]C(O)CF                   O=C(O)[CH-]C(O)CF                   226
O=C(CCc1ccccc1)[N]CCl              O=C(CCc1ccccc1)[N-]CCl              326
[C]#Cc1cccc(Cl)c1                  [C-]#Cc1cccc(Cl)c1                  330
O=S(=O)([N]CCO)c1cccc(C(F)(F)F)c1  O=S(=O)([N-]CCO)c1cccc(C(F)(F)F)c1  355
[O]C(=O)CC(O)CF                    O=C([O-])CC(O)CF                    390